Geometry and vibrations (computed, gas phase, Å, at the energy minimum)

**CCC[SiH2]CC(=O)O, C5H12O2Si**

20
CCC[SiH2]CC(=O)O
C -0.1416 -2.8274 -0.2579
C 0.3656 -1.4188 -0.5336
C 0.6249 -0.6328 0.7539
Si 1.2823 1.0894 0.4725
C 0.0689 2.1216 -0.5487
C -1.2693 2.1985 0.0988
O -1.6232 3.0238 0.9005
O -2.0760 1.1775 -0.2831
H -1.0813 -2.7953 0.2936
H 0.5768 -3.3860 0.3424
H -0.3115 -3.3794 -1.1815
H -0.3658 -0.8856 -1.1441
H 1.2856 -1.4710 -1.1211
H 1.3402 -1.1735 1.3814
H -0.2984 -0.5645 1.3368
H 2.5434 1.0422 -0.2982
H 1.5234 1.7813 1.7538
H -0.0156 1.6749 -1.5383
H 0.4706 3.1292 -0.6347
H -2.8991 1.2960 0.2075

Frequencies (harmonic, cm-1): 25, 52, 77, 101, 125, 180, 252, 256, 349, 427, 509, 541, 603, 647, 662, 681, 749, 761, 824, 849, 897, 915, 915, 964, 1029, 1060, 1095, 1100, 1175, 1228, 1236, 1249, 1340, 1364, 1378, 1415, 1452, 1458, 1499, 1506, 1512, 1808, 2238, 2254, 3017, 3030, 3034, 3057, 3075, 3077, 3111, 3114, 3142, 3771
Zero-point energy: 432 kJ/mol
Entropy at 298.15 K (vibrations below 60 cm^-1 counted as 60): 426.3 J/(mol K)
Rotational constants (GHz): 2.412, 0.982, 0.783

**CCCC[C@@H](F)Br, C5H10BrF**

17
CCCC[C@@H](F)Br
C -0.6700 1.8986 1.5964
C -0.5348 1.2840 0.2114
C 0.0615 -0.1159 0.2613
C 0.1670 -0.7447 -1.1193
C 0.6948 -2.1532 -1.1002
F 0.6122 -2.7030 -2.3467
Br 2.5600 -2.2183 -0.5459
H 0.3014 1.9685 2.0859
H -1.3166 1.2898 2.2286
H -1.0946 2.9001 1.5495
H 0.0958 1.9188 -0.4153
H -1.5134 1.2449 -0.2729
H 1.0500 -0.0736 0.7220
H -0.5575 -0.7490 0.9043
H 0.7993 -0.1445 -1.7750
H -0.8238 -0.7998 -1.5788
H 0.1688 -2.8027 -0.4054

Frequencies (harmonic, cm-1): 62, 68, 115, 152, 234, 253, 293, 347, 413, 518, 621, 742, 809, 912, 944, 1036, 1054, 1078, 1090, 1142, 1160, 1233, 1274, 1291, 1327, 1341, 1350, 1397, 1419, 1422, 1484, 1496, 1506, 1509, 1519, 3020, 3030, 3036, 3037, 3060, 3079, 3096, 3111, 3118, 3120
Zero-point energy: 379 kJ/mol
Entropy at 298.15 K (vibrations below 60 cm^-1 counted as 60): 398.1 J/(mol K)
Rotational constants (GHz): 2.890, 0.732, 0.606

**CS(=O)(=O)[C@@H]1OCCC[C@@H]1[C@@H](S)c1cccc(C(F)F)c1, C14H18F2O3S2**

39
CS(=O)(=O)[C@@H]1OCCC[C@@H]1[C@@H](S)c1cccc(C(F)F)c1
C 1.5209 2.7421 -1.6481
S 1.7973 1.2880 -0.6849
O 1.7018 0.1523 -1.5611
O 2.9974 1.4804 0.0820
C 0.3403 1.2948 0.4174
O 0.1962 2.5695 0.9828
C 1.1029 2.8871 2.0546
C 1.0777 1.8388 3.1456
C 1.3323 0.4489 2.5719
C 0.3075 0.1784 1.4714
C 0.3585 -1.2306 0.8621
S 0.3229 -2.4320 2.2520
C -0.7899 -1.4913 -0.0829
C -2.1148 -1.3629 0.3355
C -3.1643 -1.5960 -0.5468
C -2.9062 -1.9702 -1.8591
C -1.5873 -2.1119 -2.2788
C -1.2835 -2.5368 -3.6794
F -2.0179 -1.8190 -4.5724
F -1.6260 -3.8423 -3.8685
C -0.5382 -1.8738 -1.3992
H 2.3406 2.7635 -2.3628
H 0.5692 2.6524 -2.1643
H 1.5406 3.6138 -1.0031
H -0.4922 1.1722 -0.2788
H 0.7560 3.8508 2.4183
H 2.1123 2.9978 1.6573
H 0.1027 1.8534 3.6382
H 1.8292 2.0926 3.8939
H 2.3449 0.3749 2.1746
H 1.2293 -0.2961 3.3601
H -0.6842 0.2928 1.9239
H 1.2969 -1.3717 0.3302
H 0.0027 -3.4854 1.4932
H -2.3291 -1.0990 1.3627
H -4.1846 -1.4899 -0.2066
H -3.7152 -2.1507 -2.5525
H -0.2315 -2.4251 -3.9372
H 0.4844 -1.9595 -1.7413

Frequencies (harmonic, cm-1): 12, 23, 30, 44, 69, 99, 126, 133, 142, 160, 173, 181, 209, 219, 227, 239, 259, 268, 290, 327, 345, 350, 366, 385, 425, 461, 475, 492, 526, 557, 562, 607, 622, 645, 683, 717, 739, 766, 784, 821, 826, 836, 881, 904, 918, 924, 934, 941, 963, 970, 981, 989, 1001, 1018, 1067, 1084, 1103, 1106, 1129, 1130, 1136, 1160, 1177, 1188, 1198, 1218, 1227, 1242, 1275, 1287, 1300, 1323, 1335, 1346, 1351, 1351, 1361, 1369, 1377, 1378, 1394, 1406, 1417, 1429, 1454, 1463, 1486, 1494, 1497, 1518, 1530, 1641, 1661, 2708, 3014, 3038, 3061, 3062, 3066, 3069, 3093, 3103, 3105, 3114, 3128, 3169, 3179, 3189, 3194, 3195, 3208
Zero-point energy: 807 kJ/mol
Entropy at 298.15 K (vibrations below 60 cm^-1 counted as 60): 619.7 J/(mol K)
Rotational constants (GHz): 0.401, 0.174, 0.145

**CSc1cnccc1C=O, C7H7NOS**

17
CSc1cnccc1C=O
C 1.9350 -0.5115 1.7676
S 0.2541 0.0269 2.1601
C -0.3055 0.4782 0.5411
C -0.4751 1.8334 0.2439
N -0.9031 2.2910 -0.9313
C -1.1686 1.3885 -1.8820
C -1.0335 0.0215 -1.6959
C -0.6058 -0.4517 -0.4592
C -0.5147 -1.9214 -0.2380
O -0.6206 -2.7245 -1.1361
H 2.4018 -0.7708 2.7149
H 2.4907 0.2956 1.2985
H 1.9296 -1.3865 1.1217
H -0.2525 2.5716 1.0038
H -1.5067 1.7833 -2.8306
H -1.2655 -0.6831 -2.4815
H -0.3596 -2.2405 0.8030

Frequencies (harmonic, cm-1): 48, 104, 109, 159, 201, 202, 278, 282, 419, 445, 474, 528, 659, 723, 742, 755, 847, 858, 959, 978, 995, 1005, 1030, 1051, 1122, 1170, 1239, 1246, 1308, 1359, 1402, 1425, 1475, 1488, 1501, 1589, 1620, 1750, 2993, 3048, 3141, 3153, 3180, 3185, 3211
Zero-point energy: 332 kJ/mol
Entropy at 298.15 K (vibrations below 60 cm^-1 counted as 60): 407.7 J/(mol K)
Rotational constants (GHz): 1.428, 1.125, 0.685

**C[C@@H](N(C)c1nsc(C=O)c1O)S(N)(=O)=O, C7H11N3O4S2**

27
C[C@@H](N(C)c1nsc(C=O)c1O)S(N)(=O)=O
C -2.5389 -0.5932 -1.4060
C -1.1499 -0.9507 -0.9034
N -0.5923 0.0275 -0.0035
C -1.4422 0.6167 1.0289
C 0.7285 0.3595 -0.1379
N 1.5503 -0.3998 -0.8475
S 3.0722 0.2328 -0.9175
C 2.6852 1.5882 0.0599
C 3.5546 2.6823 0.4333
O 3.1471 3.6180 1.1103
C 1.3555 1.5363 0.4123
O 0.7194 2.4736 1.1242
S -1.2186 -2.5978 -0.1451
N 0.2773 -2.9016 0.4305
O -2.0759 -2.5247 0.9975
O -1.4694 -3.5126 -1.2095
H -2.8703 -1.3470 -2.1159
H -3.2586 -0.5493 -0.5922
H -2.5024 0.3740 -1.9042
H -0.4611 -1.0716 -1.7376
H -0.8357 0.9160 1.8751
H -1.9816 1.4895 0.6622
H -2.1465 -0.1387 1.3649
H 4.5974 2.6560 0.0913
H 1.3919 3.1556 1.3273
H 0.4676 -2.3748 1.2713
H 0.9966 -2.7643 -0.2686

Frequencies (harmonic, cm-1): 34, 51, 61, 95, 120, 157, 167, 179, 196, 201, 214, 229, 262, 273, 290, 302, 322, 352, 390, 406, 433, 449, 515, 528, 541, 571, 578, 646, 675, 729, 740, 757, 769, 847, 879, 910, 998, 1015, 1041, 1082, 1107, 1122, 1126, 1156, 1196, 1211, 1275, 1302, 1321, 1370, 1389, 1410, 1416, 1424, 1466, 1489, 1496, 1506, 1514, 1523, 1548, 1601, 1614, 1695, 3012, 3051, 3058, 3104, 3138, 3142, 3153, 3179, 3484, 3519, 3630
Zero-point energy: 525 kJ/mol
Entropy at 298.15 K (vibrations below 60 cm^-1 counted as 60): 540.9 J/(mol K)
Rotational constants (GHz): 0.947, 0.255, 0.225

**C[C@@H]1CNC[C@@H](Cl)[C@@H]1[C@H](N)CO, C8H17ClN2O**

29
C[C@@H]1CNC[C@@H](Cl)[C@@H]1[C@H](N)CO
C 1.2683 0.0504 -1.7059
C 0.2489 -0.8905 -1.0680
C -0.9490 -1.1085 -1.9953
N -1.8249 0.0487 -2.1139
C -2.3069 0.4758 -0.8140
C -1.1856 0.7460 0.1873
Cl -1.9724 1.1552 1.7611
C -0.2538 -0.4533 0.3283
C 0.9075 -0.2899 1.3367
N 0.6189 -0.7277 2.7058
C 1.4750 1.1219 1.4581
O 2.6391 1.1041 2.2560
H 0.8776 1.0610 -1.8317
H 1.5429 -0.3218 -2.6932
H 2.1804 0.1205 -1.1167
H 0.7395 -1.8591 -0.9275
H -1.5566 -1.9334 -1.6133
H -0.6060 -1.3911 -2.9911
H -1.3494 0.8083 -2.5835
H -2.9403 -0.3169 -0.4082
H -2.9249 1.3655 -0.9237
H -0.6382 1.6449 -0.0930
H -0.8747 -1.2777 0.6982
H 1.7278 -0.9227 0.9865
H 0.5226 -1.7327 2.7511
H -0.2546 -0.3259 3.0218
H 1.7595 1.5246 0.4884
H 0.7185 1.7824 1.8936
H 2.4108 0.5418 3.0061

Frequencies (harmonic, cm-1): 76, 99, 125, 144, 178, 201, 243, 267, 277, 296, 304, 333, 343, 367, 390, 454, 508, 539, 559, 614, 672, 760, 804, 822, 862, 892, 916, 935, 947, 986, 1006, 1045, 1070, 1074, 1087, 1104, 1128, 1153, 1171, 1186, 1194, 1236, 1239, 1284, 1302, 1312, 1318, 1335, 1352, 1370, 1382, 1387, 1393, 1415, 1423, 1434, 1452, 1484, 1494, 1496, 1509, 1512, 1532, 1658, 3002, 3016, 3018, 3031, 3036, 3038, 3039, 3086, 3088, 3104, 3111, 3115, 3126, 3507, 3528, 3594, 3753
Zero-point energy: 680 kJ/mol
Entropy at 298.15 K (vibrations below 60 cm^-1 counted as 60): 455.3 J/(mol K)
Rotational constants (GHz): 1.012, 0.659, 0.477